## Isomers (calculated, isolated molecules, 298.15 K)

### C10H18N4OS (±0.03 eV)

| isomer | ΔH relative to the lowest isomer listed (eV) |
| --- | --- |
| C=C[C@@H]1S[C@@]2(C)NCN[C@@]2(/C=N/O)C[C@@H]1N | 1.185 |
| CN(C)c1noc(CCC[C@@H]2CNCS2)n1 | 0.000 |

### C2H3NS (±0.009 eV)

| isomer | ΔH relative to the lowest isomer listed (eV) |
| --- | --- |
| S[C@@H]1C=N1 | 1.741 |
| N#CCS | 0.000 |

### C10H14BNO2 (±0.01 eV)

| isomer | ΔH relative to the lowest isomer listed (eV) |
| --- | --- |
| Nc1ccc([C@@H]2CC[C@@H]2B(O)O)cc1 | 0.016 |
| Nc1ccc([C@@H]2CC[C@H]2B(O)O)cc1 | 0.000 |

### C14H23NOS (±0.03 eV)

| isomer | ΔH relative to the lowest isomer listed (eV) |
| --- | --- |
| CCN[C@@H](OC#C[C@@H]1CS1)[C@H]1CCC[C@@H](C)C1 | 2.570 |
| C=C(CC[C@@H]1[C@@H]2CCS[C@H]12)[C@@H](O)[C@H]1CCCN1 | 1.670 |
| C[C@@H](C#N)O[C@@H]1CCS[C@@H](CCC2CCC2)C1 | 1.149 |
| O=C[C@@H]1NC[C@@H]2CCCC[C@H]2[C@H]2CCCS[C@H]21 | 0.071 |
| C[C@@H](c1cc(S)ccn1)[C@@H](CCO)C(C)(C)C | 0.000 |

### C13H13NO2 (±0.011 eV)

| isomer | ΔH relative to the lowest isomer listed (eV) |
| --- | --- |
| O=C(O)C[C@H]1C=C[C@@H](c2ccncc2)C=C1 | 0.000 |
| O=C(O)C[C@H]1C=C[C@H](c2ccncc2)C=C1 | 0.000 |

### C9H17N3 (±0.01 eV)

| isomer | ΔH relative to the lowest isomer listed (eV) |
| --- | --- |
| C1C[C@@H]2C[C@@H]3NCN[C@H]3[C@H]2CN1 | 0.976 |
| C1C[C@@H]2C[C@H]3NCN[C@@H]3[C@@H]2CN1 | 0.705 |
| C1C[C@@H]2C[C@@H]3NCN[C@H]3[C@@H]2CN1 | 0.608 |
| C1C[C@@H]2C[C@@H]3NCN[C@@H]3[C@H]2CN1 | 0.000 |

### C12H14O2S (±0.011 eV)

| isomer | ΔH relative to the lowest isomer listed (eV) |
| --- | --- |
| C=C[C@@H](OC/C=C\C(C)=O)c1cccs1 | 0.030 |
| C=C[C@@H](OC/C=C/C(C)=O)c1cccs1 | 0.000 |

### C13H17NO2 (±0.011 eV)

| isomer | ΔH relative to the lowest isomer listed (eV) |
| --- | --- |
| Nc1ccc([C@@H]2CC[C@@H](CC(=O)O)C2)cc1 | 0.003 |
| Nc1ccc([C@@H]2CC[C@H](CC(=O)O)C2)cc1 | 0.000 |